# Enthalpies of isomers of C7H14O3Si (calculated, isolated molecules, 298.15 K, ±0.009 eV)

isomer	enthalpy above the lowest of these (eV)
COC(=O)/C=C/O[Si](C)(C)C	0.000
COC(=O)/C=C\O[Si](C)(C)C	0.106